# Computed reaction enthalpies from bond strengths (isolated molecules, 298.15 K, bond dissociation enthalpies in kJ/mol, from a machine-learned potential, ±1.8 kJ/mol)

[SiH3]CC=CBr + bromine (BrBr) -> BrC=CBr + [SiH3]CBr: ΔH 0.7 kJ/mol
  broken: C-C in [SiH3]CC=CBr 415.9, Br-Br in bromine (BrBr) 192.5
  formed: C-Br in BrC=CBr 325.7, C-Br in [SiH3]CBr 282.0